Conformers (calculated, isolated molecules, atoms numbered as in the SMILES, hydrogens last, machine-learned potential, ±0.4 kJ/mol)

C[Si](C)(C)[C@H]1CN[C@H]2CCCC[C@H]12:

conformer	shape	energy above the lowest (kJ/mol)
1	C1-Si2-C5-C6 55°; N7 on C8 equatorial; C5 on C13 equatorial	0.00
2	C1-Si2-C5-C6 54°	22.97

C[Si](C)(C)[C@H]1CN[C@H]2CCCC[C@@H]12:

conformer	shape	energy above the lowest (kJ/mol)
1	C1-Si2-C5-C6 67°; N7 on C8 axial; C5 on C13 equatorial	0.00
2	C1-Si2-C5-C6 68°	16.20
3	C1-Si2-C5-C6 -56°	25.30

C[Si](C)(C)[C@H]1CN[C@@H]2CCCC[C@H]21:

conformer	shape	energy above the lowest (kJ/mol)
1	C1-Si2-C5-C6 -61°; N7 on C8 equatorial; C5 on C13 equatorial	0.00
2	C1-Si2-C5-C6 57°	24.79

C[Si](C)(C)[C@H]1CN[C@@H]2CCCC[C@@H]21:

conformer	shape	energy above the lowest (kJ/mol)
1	C1-Si2-C5-C6 -64°; N7 on C8 axial; C5 on C13 equatorial	0.00
2	C1-Si2-C5-C6 -58°; N7 on C8 equatorial; C5 on C13 axial	1.60
3	C1-Si2-C5-C6 -179°	9.91
4	C1-Si2-C5-C6 -179°	10.02
5	C1-Si2-C5-C6 59°	11.13

C[Si](C)(C)[C@H]1CN[C@H]2CCCC[C@H]2[C@H]1/N=N/[C@@H]1CC[C@@H]2SCN[C@H]12:

conformer	shape	energy above the lowest (kJ/mol)
1	C1-Si2-C5-C6 -60°; C13-C14-N15-N16 -113°; N15-N16-C17-C18 -120°	0.00
2	C1-Si2-C5-C6 -166°; C13-C14-N15-N16 -143°; N15-N16-C17-C18 -132°	0.89
3	C1-Si2-C5-C6 -62°; C13-C14-N15-N16 -111°; N15-N16-C17-C18 -121°	4.95
4	C1-Si2-C5-C6 -61°; C13-C14-N15-N16 -121°; N15-N16-C17-C18 3°	10.21

C[Si](C)(C)[C@H]1CN[C@H]2CCCC[C@H]2[C@H]1/N=N/[C@@H]1CC[C@@H]2SCN[C@@H]12:

conformer	shape	energy above the lowest (kJ/mol)
1	C1-Si2-C5-C6 -45°; C13-C14-N15-N16 -111°; N15-N16-C17-C18 -118°; Si2 on C5 equatorial; C9 on C8 axial; C12 on C13 equatorial; N15 on C14 axial; N7 on C8 equatorial; C14 on C13 axial	0.00
2	C1-Si2-C5-C6 -170°; C13-C14-N15-N16 -114°; N15-N16-C17-C18 119°; Si2 on C5 equatorial; C9 on C8 axial; C12 on C13 equatorial; N15 on C14 axial; N7 on C8 equatorial; C14 on C13 axial	4.24
3	C1-Si2-C5-C6 68°; C13-C14-N15-N16 -116°; N15-N16-C17-C18 -9°; Si2 on C5 equatorial; C9 on C8 axial; C12 on C13 equatorial; N15 on C14 axial; N7 on C8 equatorial; C14 on C13 axial	10.45